Geometry of Nc1nc(CCc2cn[nH]c2)ccc1NC(=O)[C@@H](F)C(F)F, C13H14F3N5O (computed, isolated molecules, Å, at the energy minimum):

36
C13H14F3N5O
H -0.90 -0.51 5.11
C -1.06 0.56 0.70
N -1.57 0.57 2.01
H 0.12 2.34 0.78
H -2.48 -2.20 -0.31
H 5.18 -0.86 -2.50
C 2.31 -1.41 -1.62
F -0.14 1.22 5.75
C 0.74 -1.06 -3.68
C 0.12 1.43 -1.18
C -0.38 0.39 -1.95
C -1.47 -0.50 -0.13
H 0.90 -1.15 -4.76
C -0.04 0.23 -3.40
H -0.97 0.21 -3.97
C -0.23 1.53 0.16
H 0.77 2.17 -1.63
C -1.22 0.49 5.40
F -2.02 0.38 6.49
H 0.54 1.09 -3.73
H -2.29 2.19 4.66
N -1.15 -0.57 -1.41
C 2.06 -1.11 -2.98
H 0.12 -1.90 -3.37
C -1.17 1.37 3.03
O -0.23 2.14 3.01
H 3.62 -0.55 -4.48
H -1.99 -1.89 1.25
C 3.30 -0.83 -3.49
N 4.19 -0.97 -2.47
H -2.43 0.06 2.15
N -2.32 -1.49 0.38
H 1.60 -1.69 -0.86
C -1.99 1.21 4.31
F -3.12 0.45 4.07
N 3.60 -1.33 -1.32

Rotational constants (GHz): 0.567, 0.116, 0.106